A distorted molecule: calculated positions (Å), displacements from the relaxed shape (Å), forces (meV/Å, ±9) and work on the way back, half of force times distance (meV); atoms in the order of the SMILES, hydrogens last

## N#Cc1ccc(CSSCN)cc1

atom x y z dx dy dz Fx Fy Fz work
N1 -3.052 2.161 -3.014 0.000 0.000 0.000 -11 8 -7 0
C2 -2.515 1.711 -2.091 0.000 0.000 0.000 3 -6 2 0
C3 -1.848 1.152 -0.952 0.000 0.000 0.000 7 -2 -2 0
C4 -2.045 -0.191 -0.618 0.000 0.000 0.000 25 6 22 0
C5 -1.390 -0.727 0.478 0.000 0.000 0.000 122 -132 189 0
C6 -0.535 0.059 1.253 0.000 0.000 0.000 613 374 808 0
C7 0.264 -0.485 2.438 0.032 0.061 0.053 -2503 -4081 -3197 249
S8 1.619 -1.592 1.814 0.000 0.000 0.000 -159 468 281 0
S9 2.792 -0.293 0.787 0.000 0.000 0.000 94 -37 -53 0
C10 2.135 -0.436 -0.941 0.000 0.000 0.000 -22 5 1 0
N11 2.088 -1.749 -1.505 0.000 0.000 0.000 -10 24 -4 0
C12 -0.353 1.400 0.918 0.000 0.000 0.000 -96 3 -132 0
C13 -1.003 1.948 -0.180 0.000 0.000 0.000 23 77 -12 0
H14 -2.706 -0.800 -1.218 0.000 0.000 0.000 15 1 10 0
H15 -1.530 -1.770 0.730 0.000 0.000 0.000 -13 -7 -3 0
H16 0.630 0.217 3.049 0.000 0.000 0.000 1323 2562 2188 0
H17 -0.387 -1.230 2.967 0.000 0.000 0.000 596 762 -86 0
H18 2.814 0.200 -1.508 0.000 0.000 0.000 -2 -3 -5 0
H19 1.143 0.008 -0.958 0.000 0.000 0.000 -2 -7 1 0
H20 2.999 -2.184 -1.493 0.000 0.000 0.000 23 -9 3 0
H21 1.460 -2.337 -0.973 0.000 0.000 0.000 -10 -6 9 0
H22 0.312 2.013 1.511 0.000 0.000 0.000 -11 8 -8 0
H23 -0.858 2.986 -0.443 0.000 0.000 0.000 -4 -9 -7 0

Sum of the work: 249 meV. Energy above the relaxed shape: 234 meV